## Calculated bond dissociation enthalpies (gas phase, 298.15 K, ±0.5 kcal/mol)

### O=CC1CC(c2ccccc2)CCC1=O

bond,radicals formed,bond dissociation enthalpy (kcal/mol)
C-H,O=CC1CC(c2cc[c]cc2)CCC1=O + [H] (hydrogen atom),113.0
C-H,O=CC1CC(c2c[c]ccc2)CCC1=O + [H] (hydrogen atom),112.6
C-H,O=CC1CC(c2[c]cccc2)CCC1=O + [H] (hydrogen atom),112.1
C-C,O=CC1C[CH]CCC1=O + [c]1ccccc1 (phenyl radical),101.9
C-H,O=CC1CC(c2ccccc2)[CH]CC1=O + [H] (hydrogen atom),98.5
C-H,O=CC1[CH]C(c2ccccc2)CCC1=O + [H] (hydrogen atom),98.5
C-H,O=CC1CC(c2ccccc2)C[CH]C1=O + [H] (hydrogen atom),93.2
C-H,O=[C]C1CC(c2ccccc2)CCC1=O + [H] (hydrogen atom),89.2
C-H,O=CC1C[C](c2ccccc2)CCC1=O + [H] (hydrogen atom),88.5
C-H,O=C[C]1CC(c2ccccc2)CCC1=O + [H] (hydrogen atom),84.9
C-C,[CH]=O (formyl radical) + O=C1[CH]CC(c2ccccc2)CC1,73.3

### O=CC1CCC(=O)C(Br)C1

bond,radicals formed,bond dissociation enthalpy (kcal/mol)
C-H,O=CC1[CH]CC(=O)C(Br)C1 + [H] (hydrogen atom),99.0
C-H,O=CC1[CH]C(Br)C(=O)CC1 + [H] (hydrogen atom),95.9
C-H,O=CC1C[CH]C(=O)C(Br)C1 + [H] (hydrogen atom),91.7
C-H,O=CC1CCC(=O)[C](Br)C1 + [H] (hydrogen atom),90.0
C-H,O=[C]C1CCC(=O)C(Br)C1 + [H] (hydrogen atom),89.8
C-H,O=C[C]1CCC(=O)C(Br)C1 + [H] (hydrogen atom),88.2
C-C,[CH]=O (formyl radical) + O=C1CC[CH]CC1Br,82.6
C-Br,O=CC1C[CH]C(=O)CC1 + [Br] (bromine atom),61.8

### O=CC1CCC(=O)C(C(=O)O)C1

bond,radicals formed,bond dissociation enthalpy (kcal/mol)
O-H,[O]C(=O)C1CC(C=O)CCC1=O + [H] (hydrogen atom),111.2
C-O,O=[C]C1CC(C=O)CCC1=O + [OH] (hydroxyl radical),110.8
C-H,O=CC1[CH]C(C(=O)O)C(=O)CC1 + [H] (hydrogen atom),100.1
C-H,O=CC1[CH]CC(=O)C(C(=O)O)C1 + [H] (hydrogen atom),99.3
C-H,O=CC1C[CH]C(=O)C(C(=O)O)C1 + [H] (hydrogen atom),90.5
C-H,O=[C]C1CCC(=O)C(C(=O)O)C1 + [H] (hydrogen atom),90.1
C-H,O=C[C]1CCC(=O)C(C(=O)O)C1 + [H] (hydrogen atom),88.5
C-H,O=CC1CCC(=O)[C](C(=O)O)C1 + [H] (hydrogen atom),86.7
C-C,O=CC1C[CH]C(=O)CC1 + O=[C]O,82.9
C-C,[CH]=O (formyl radical) + O=C(O)C1C[CH]CCC1=O,82.4

### O=CC1CCC(=O)C(C(F)(F)F)C1

bond,radicals formed,bond dissociation enthalpy (kcal/mol)
C-F,O=CC1CCC(=O)C([C](F)F)C1 + [F] (fluorine atom),126.4
C-H,O=CC1[CH]C(C(F)(F)F)C(=O)CC1 + [H] (hydrogen atom),99.9
C-H,O=CC1[CH]CC(=O)C(C(F)(F)F)C1 + [H] (hydrogen atom),98.9
C-H,O=CC1CCC(=O)[C](C(F)(F)F)C1 + [H] (hydrogen atom),94.0
C-H,O=CC1C[CH]C(=O)C(C(F)(F)F)C1 + [H] (hydrogen atom),92.5
C-H,O=[C]C1CCC(=O)C(C(F)(F)F)C1 + [H] (hydrogen atom),89.7
C-C,O=CC1C[CH]C(=O)CC1 + F[C](F)F,88.7
C-H,O=C[C]1CCC(=O)C(C(F)(F)F)C1 + [H] (hydrogen atom),88.4
C-C,[CH]=O (formyl radical) + O=C1CC[CH]CC1C(F)(F)F,82.2

### O=CC1CCC(=O)C(C2CC2)C1

bond,radicals formed,bond dissociation enthalpy (kcal/mol)
C-H,O=CC1CCC(=O)C(C2[CH]C2)C1 + [H] (hydrogen atom),109.0
C-H,O=CC1CCC(=O)C([C]2CC2)C1 + [H] (hydrogen atom),106.6
C-H,O=CC1[CH]CC(=O)C(C2CC2)C1 + [H] (hydrogen atom),99.4
C-H,O=CC1[CH]C(C2CC2)C(=O)CC1 + [H] (hydrogen atom),99.1
C-H,O=CC1C[CH]C(=O)C(C2CC2)C1 + [H] (hydrogen atom),92.1
C-C,O=CC1C[CH]C(=O)CC1 + [CH]1CC1,90.4
C-H,O=[C]C1CCC(=O)C(C2CC2)C1 + [H] (hydrogen atom),89.3
C-H,O=C[C]1CCC(=O)C(C2CC2)C1 + [H] (hydrogen atom),87.5
C-H,O=CC1CCC(=O)[C](C2CC2)C1 + [H] (hydrogen atom),85.9
C-C,[CH]=O (formyl radical) + O=C1CC[CH]CC1C1CC1,82.5

### O=CC1CCC(=O)C(C=O)C1

bond,radicals formed,bond dissociation enthalpy (kcal/mol)
C-H,O=CC1[CH]C(C=O)C(=O)CC1 + [H] (hydrogen atom),99.0
C-H,O=CC1[CH]CC(=O)C(C=O)C1 + [H] (hydrogen atom),98.2
C-H,O=[C]C1CC(C=O)CCC1=O + [H] (hydrogen atom),90.9
C-H,O=CC1C[CH]C(=O)C(C=O)C1 + [H] (hydrogen atom),89.6
C-H,O=[C]C1CCC(=O)C(C=O)C1 + [H] (hydrogen atom),89.5
C-H,O=C[C]1CCC(=O)C(C=O)C1 + [H] (hydrogen atom),87.8
C-H,O=C[C]1CC(C=O)CCC1=O + [H] (hydrogen atom),85.5
C-C,[CH]=O (formyl radical) + O=CC1C[CH]CCC1=O,82.3
C-C,O=CC1C[CH]C(=O)CC1 + [CH]=O (formyl radical),73.8